Relaxed molecules: computed positions (Å); atoms in the order of the SMILES, hydrogens last

**N#C[C@@H]1C[C@H]1/C=C\Oc1ccccc1**

N1: at (2.748, 3.064, -3.075)
C2: at (2.388, 2.297, -2.288)
C3: at (1.961, 1.328, -1.316)
C4: at (2.948, 0.852, -0.280)
C5: at (2.560, -0.069, -1.403)
C6: at (1.727, -1.275, -1.203)
C7: at (0.689, -1.422, -0.380)
O8: at (0.295, -0.426, 0.474)
C9: at (-1.033, -0.393, 0.831)
C10: at (-2.045, -0.855, -0.001)
C11: at (-3.367, -0.759, 0.426)
C12: at (-3.674, -0.197, 1.657)
C13: at (-2.648, 0.276, 2.472)
C14: at (-1.326, 0.178, 2.065)
H15: at (0.929, 1.400, -1.014)
H16: at (3.937, 1.279, -0.308)
H17: at (2.540, 0.643, 0.695)
H18: at (3.303, -0.171, -2.179)
H19: at (1.995, -2.148, -1.781)
H20: at (0.138, -2.349, -0.301)
H21: at (-1.809, -1.265, -0.972)
H22: at (-4.157, -1.117, -0.219)
H23: at (-4.701, -0.123, 1.979)
H24: at (-2.879, 0.717, 3.432)
H25: at (-0.516, 0.533, 2.686)

Bonds of each atom but hydrogen, with their lengths:
N1: C2 1.156
C2: N1 1.156, C3 1.437
C3: C2 1.437, C4 1.508, C5 1.522, H15 1.078
C4: C3 1.508, C5 1.503, H16 1.078, H17 1.077
C5: C3 1.522, C4 1.503, C6 1.479, H18 1.079
C6: C5 1.479, C7 1.333, H19 1.081
C7: C6 1.333, O8 1.370, H20 1.081
O8: C7 1.370, C9 1.376
C9: O8 1.376, C10 1.389, C14 1.391
C10: C9 1.389, C11 1.393, H21 1.080
C11: C10 1.393, C12 1.388, H22 1.081
C12: C11 1.388, C13 1.393, H23 1.079
C13: C12 1.393, C14 1.387, H24 1.081
C14: C9 1.391, C13 1.387, H25 1.081

Angles: N1–C2–C3 179°, C2–C3–C4 119°, C2–C3–C5 118°, C4–C3–C5 59°, C3–C4–C5 61°, C3–C5–C4 60°, C3–C5–C6 121°, C4–C5–C6 123°, C5–C6–C7 128°, C6–C7–O8 122°, C7–O8–C9 117°, O8–C9–C10 123°, O8–C9–C14 116°, C10–C9–C14 121°, C9–C10–C11 119°, C10–C11–C12 121°, C11–C12–C13 120°, C12–C13–C14 120°, C9–C14–C13 119°

**C=C(C)[C@@H](O)CC(=O)Cc1ccc([N+](=O)[O-])cc1**

C1: at (-1.933, -1.666, -1.323)
C2: at (-1.136, -0.659, -1.686)
C3: at (-1.386, 0.761, -1.269)
C4: at (0.071, -0.933, -2.550)
O5: at (0.063, -0.128, -3.728)
C6: at (1.381, -0.609, -1.850)
C7: at (1.676, -1.552, -0.704)
O8: at (1.383, -2.725, -0.747)
C9: at (2.335, -0.949, 0.525)
C10: at (1.319, -0.106, 1.255)
C11: at (0.158, -0.707, 1.748)
C12: at (-0.819, 0.050, 2.377)
C13: at (-0.617, 1.416, 2.507)
N14: at (-1.653, 2.225, 3.159)
O15: at (-2.653, 1.649, 3.561)
O16: at (-1.452, 3.427, 3.260)
C17: at (0.525, 2.043, 2.037)
C18: at (1.491, 1.269, 1.406)
H19: at (-1.723, -2.681, -1.627)
H20: at (-2.802, -1.496, -0.701)
H21: at (-0.604, 1.117, -0.595)
H22: at (-1.391, 1.425, -2.134)
H23: at (-2.339, 0.848, -0.753)
H24: at (0.079, -1.992, -2.812)
H25: at (-0.742, -0.328, -4.211)
H26: at (1.392, 0.427, -1.511)
H27: at (2.191, -0.717, -2.577)
H28: at (2.690, -1.764, 1.151)
H29: at (3.180, -0.329, 0.222)
H30: at (0.014, -1.771, 1.621)
H31: at (-1.724, -0.395, 2.758)
H32: at (0.640, 3.108, 2.161)
H33: at (2.386, 1.742, 1.026)

Bonds of each atom but hydrogen, with their lengths:
C1: C2 1.335, H19 1.080, H20 1.082
C2: C1 1.335, C3 1.501, C4 1.509
C3: C2 1.501, H21 1.092, H22 1.090, H23 1.087
C4: C2 1.509, O5 1.427, C6 1.520, H24 1.091
O5: C4 1.427, H25 0.960
C6: C4 1.520, C7 1.513, H26 1.090, H27 1.094
C7: C6 1.513, O8 1.210, C9 1.519
O8: C7 1.210
C9: C7 1.519, C10 1.509, H28 1.087, H29 1.091
C10: C9 1.509, C11 1.397, C18 1.394
C11: C10 1.397, C12 1.387, H30 1.081
C12: C11 1.387, C13 1.387, H31 1.078
C13: C12 1.387, N14 1.467, C17 1.385
N14: C13 1.467, O15 1.222, O16 1.223
O15: N14 1.222
O16: N14 1.223
C17: C13 1.385, C18 1.389, H32 1.078
C18: C10 1.394, C17 1.389, H33 1.081

Angles: C1–C2–C3 123°, C1–C2–C4 120°, C3–C2–C4 118°, C2–C4–O5 111°, C2–C4–C6 113°, O5–C4–C6 105°, C4–C6–C7 113°, C6–C7–O8 122°, C6–C7–C9 117°, O8–C7–C9 121°, C7–C9–C10 109°, C9–C10–C11 119°, C9–C10–C18 121°, C11–C10–C18 119°, C10–C11–C12 121°, C11–C12–C13 119°, C12–C13–N14 119°, C12–C13–C17 122°, N14–C13–C17 119°, C13–N14–O15 118°, C13–N14–O16 118°, O15–N14–O16 125°, C13–C17–C18 118°, C10–C18–C17 121°

**CSC1=C[C@@H]1B(O)O**

C1: at (2.033, 0.790, 0.866)
S2: at (2.173, 0.470, -0.905)
C3: at (0.658, -0.266, -1.176)
C4: at (-0.274, -0.720, -1.950)
C5: at (-0.449, -1.041, -0.463)
B6: at (-1.472, -0.226, 0.380)
O7: at (-1.991, -0.763, 1.519)
O8: at (-1.852, 1.039, 0.021)
H9: at (3.012, 1.129, 1.195)
H10: at (1.770, -0.126, 1.387)
H11: at (1.295, 1.562, 1.060)
H12: at (-0.649, -0.937, -2.931)
H13: at (-0.203, -2.052, -0.142)
H14: at (-2.607, -0.163, 1.945)
H15: at (-1.443, 1.304, -0.806)

Bonds of each atom but hydrogen, with their lengths:
C1: S2 1.805, H9 1.087, H10 1.086, H11 1.085
S2: C1 1.805, C3 1.706
C3: S2 1.706, C4 1.294, C5 1.528
C4: C3 1.294, C5 1.531, H12 1.072
C5: C3 1.528, C4 1.531, B6 1.556, H13 1.089
B6: C5 1.556, O7 1.362, O8 1.369
O7: B6 1.362, H14 0.960
O8: B6 1.369, H15 0.960

Angles: C1–S2–C3 99°, S2–C3–C4 152°, S2–C3–C5 142°, C4–C3–C5 65°, C3–C4–C5 65°, C3–C5–C4 50°, C3–C5–B6 118°, C4–C5–B6 119°, C5–B6–O7 120°, C5–B6–O8 122°, O7–B6–O8 119°

**CCO/C=C\c1ccc(OC)cc1**

C1: at (0.662, 2.599, -3.368)
C2: at (1.308, 2.969, -2.057)
O3: at (0.958, 1.971, -1.103)
C4: at (1.476, 2.180, 0.135)
C5: at (1.265, 1.371, 1.181)
C6: at (0.480, 0.141, 1.256)
C7: at (-0.203, -0.423, 0.176)
C8: at (-0.936, -1.601, 0.316)
C9: at (-0.999, -2.237, 1.552)
O10: at (-1.686, -3.387, 1.794)
C11: at (-2.370, -3.964, 0.701)
C12: at (-0.324, -1.690, 2.643)
C13: at (0.400, -0.523, 2.491)
H14: at (1.008, 1.622, -3.699)
H15: at (0.917, 3.334, -4.130)
H16: at (-0.420, 2.567, -3.262)
H17: at (0.957, 3.942, -1.706)
H18: at (2.397, 3.009, -2.154)
H19: at (2.091, 3.067, 0.239)
H20: at (1.750, 1.682, 2.097)
H21: at (-0.163, 0.057, -0.788)
H22: at (-1.448, -2.002, -0.544)
H23: at (-3.133, -3.288, 0.310)
H24: at (-1.680, -4.233, -0.101)
H25: at (-2.845, -4.860, 1.085)
H26: at (-0.381, -2.195, 3.596)
H27: at (0.919, -0.109, 3.346)

Bonds of each atom but hydrogen, with their lengths:
C1: C2 1.508, H14 1.088, H15 1.089, H16 1.088
C2: C1 1.508, O3 1.424, H17 1.092, H18 1.094
O3: C2 1.424, C4 1.358
C4: O3 1.358, C5 1.339, H19 1.084
C5: C4 1.339, C6 1.461, H20 1.082
C6: C5 1.461, C7 1.397, C13 1.404
C7: C6 1.397, C8 1.394, H21 1.078
C8: C7 1.394, C9 1.391, H22 1.078
C9: C8 1.391, O10 1.361, C12 1.395
O10: C9 1.361, C11 1.413
C11: O10 1.413, H23 1.092, H24 1.092, H25 1.084
C12: C9 1.395, C13 1.382, H26 1.080
C13: C6 1.404, C12 1.382, H27 1.082

Angles: C1–C2–O3 108°, C2–O3–C4 114°, O3–C4–C5 124°, C4–C5–C6 129°, C5–C6–C7 124°, C5–C6–C13 118°, C7–C6–C13 117°, C6–C7–C8 121°, C7–C8–C9 120°, C8–C9–O10 125°, C8–C9–C12 120°, O10–C9–C12 116°, C9–O10–C11 117°, C9–C12–C13 120°, C6–C13–C12 122°